**Electron affinities of radicals (calculated, isolated molecules, 298.15 K, ±0.4 kcal/mol)**

radical: anion, electron affinity (kcal/mol)
O=C([CH]Br)NCS: O=C([CH-]Br)NCS, 49.4
O=C(CBr)NC[S]: O=C(CBr)NC[S-], 61.1
O=S(=O)(NCO)c1cccc([S])c1: O=S(=O)(NCO)c1cccc([S-])c1, 68.0
O=C(CBr)[N]CS: O=C(CBr)[N-]CS, 77.9
O=S(=O)([N]CO)c1cccc(S)c1: O=S(=O)([N-]CO)c1cccc(S)c1, 83.5